**Computed bonds broken and formed (isolated molecules, 298.15 K, bond dissociation enthalpies in kcal/mol, from a machine-learned potential, ±0.5 kcal/mol)**

C=C(O)C1CO1 + hydrogen peroxide (OO) -> water (O) + C=C(O)C1OC1O: ΔH -71.0 kcal/mol
  broken: H-C in C=C(O)C1CO1 104.6, O-O in hydrogen peroxide (OO) 50.1
  formed: H-O in water (O) 118.6, C-O in C=C(O)C1OC1O 107.1

C=CC(=O)C1CO1 + chlorine (ClCl) -> C=CC(=O)C1(Cl)CO1 + hydrogen chloride (Cl): ΔH -27.7 kcal/mol
  broken: C-H in C=CC(=O)C1CO1 97.2, Cl-Cl in chlorine (ClCl) 57.8
  formed: C-Cl in C=CC(=O)C1(Cl)CO1 79.7, H-Cl in hydrogen chloride (Cl) 103.0